**Isomers, calculated (isolated molecules, 298.15 K)**

**C4H4F3N (±0.4 kcal/mol)**

isomer	ΔH relative to the lowest isomer listed (kcal/mol)
N#C[C@H](CF)C(F)F	16.3
C[C@H](C#N)C(F)(F)F	0.0
N=C/C=C/C(F)(F)F	17.5
N#C[C@H](F)CC(F)F	16.0
C=C/C=N/C(F)(F)F	17.6

**C13H15N3 (±0.7 kcal/mol)**

isomer	ΔH relative to the lowest isomer listed (kcal/mol)
c1cc2ccc(C[C@H]3CCCN3)cc2nn1	32.6
CC(C)(C)c1ccnc(-c2ccncc2)n1	2.8
CNc1ccc2ccc3c(c2n1)CNCC3	0.0
CN(C)c1nccc(Cc2ccccc2)n1	7.6
C(=N\c1ccc2nc[nH]c2c1)/C1CCCC1	10.9
c1cc2nc3c(cc2cn1)CCNCCC3	10.4
NC[C@H]1CCCc2c1ncc1ncccc21	1.2
c1ncc2cc(C[C@H]3CCCN3)ccc2n1	9.3
Nc1ccc([C@H](N)Cc2ccncc2)cc1	6.4
CN(C)c1cnc(Cc2ccccc2)nc1	20.3

**C11H17N5O3S2 (±0.3 kcal/mol)**

isomer	ΔH relative to the lowest isomer listed (kcal/mol)
Cc1n[nH]c(C(=O)OCC[C@H](CN[C@@H]2CS2)SC(N)=O)n1	0.0
Cc1n[nH]c(C(=O)OCC[C@H](CN[C@H]2CS2)SC(N)=O)n1	0.1